Calculated bonds broken and formed (isolated molecules, 298.15 K, bond dissociation enthalpies in kJ/mol, machine-learned potential, ±2 kJ/mol)

OCCCc1cscn1 + [H][H] → CCCO + c1cscn1; broken C-C in OCCCc1cscn1 457, H-H in [H][H] 435; formed C-H in CCCO 425, C-H in c1cscn1 479; ΔH 892 - 904 = -12 kJ/mol

C#CCCC(=O)N(C)C + ClCl → C#CCl + CN(C)C(=O)CCCl; broken C-C in C#CCCC(=O)N(C)C 526, Cl-Cl in ClCl 242; formed C-Cl in C#CCl 459, C-Cl in CN(C)C(=O)CCCl 357; ΔH 768 - 816 = -48 kJ/mol

OC=CCCl + ClCl → OC=CC(Cl)Cl + Cl; broken C-H in OC=CCCl 347, Cl-Cl in ClCl 242; formed C-Cl in OC=CC(Cl)Cl 268, H-Cl in Cl 431; ΔH 589 - 699 = -110 kJ/mol